Geometry and vibrations of O/N=C/C#CN1CNC[C@@H](NO)C1, C7H12N4O2, computed (isolated molecules, Å, at the energy minimum)

Frequencies (harmonic, cm-1): 31, 48, 56, 83, 110, 152, 197, 208, 283, 296, 332, 338, 371, 399, 410, 428, 464, 470, 528, 585, 592, 716, 750, 818, 858, 903, 931, 936, 962, 970, 990, 1011, 1039, 1092, 1121, 1150, 1203, 1207, 1236, 1278, 1283, 1320, 1331, 1358, 1365, 1376, 1391, 1404, 1416, 1461, 1485, 1494, 1496, 1503, 1507, 1648, 2296, 2994, 2996, 3036, 3064, 3116, 3132, 3132, 3136, 3476, 3533, 3840, 3847
Zero-point energy: 128.6 kcal/mol
Entropy at 298.15 K (vibrations below 60 cm^-1 counted as 60): 483.3 J/(mol K)
Rotational constants (GHz): 2.248, 0.272, 0.259

25
C7H12N4O2
H -0.370 -3.589 0.823
H 0.979 -0.345 1.866
H -1.569 -1.677 1.412
O -1.790 -3.374 -1.130
N -0.028 0.115 0.070
C -0.047 -0.346 1.477
C 0.550 4.013 -0.403
H 1.140 -2.732 1.127
H -0.641 0.363 2.047
H 0.844 -2.856 -1.265
C 0.194 1.430 -0.089
H 0.929 4.354 -1.362
H 0.333 6.693 0.827
H -1.666 -1.435 -0.953
O 0.566 6.153 0.069
C 0.191 -2.177 -0.714
C 0.352 2.626 -0.193
N -1.096 -2.144 -1.404
C 0.764 -0.770 -0.793
H 0.714 -0.391 -1.812
N -0.577 -1.670 1.607
H 1.812 -0.781 -0.471
H -1.989 -3.697 -2.011
N 0.286 4.858 0.525
C 0.120 -2.622 0.750